Enthalpies of isomers (computed, isolated molecules, 298.15 K)

C5H9NOS (±0.18 kcal/mol)

isomer: ΔH relative to the lowest isomer listed (kcal/mol)
- C/C=N/C(=O)CSC: 0.0
- C/C=N\C(=O)CSC: 1.0

C14H26FNO2 (±0.3 kcal/mol)

- CC(C)(C)[C@]1(F)CCC[C@H]2OCN[C@H]2[C@H](CO)C1: 0.0
- CC(C)(C)[C@]1(F)CCC[C@H]2OCN[C@@H]2[C@@H](CO)C1: 1.6
- CC(C)(C)[C@]1(F)CCC[C@H]2OCN[C@@H]2[C@H](CO)C1: 4.1
- CC(C)(C)[C@]1(F)CCC[C@@H]2OCN[C@H]2[C@@H](CO)C1: 4.3

C7H6N6O2S (±0.3 kcal/mol)

- NN(C=O)c1cc(/C=N/O)nc2nsnc12: 0.0
- NN(C=O)c1cc(/C=N\O)nc2nsnc12: 1.8

C16H27BrFNO3S (±0.3 kcal/mol)

- CC(C)(C)[C@]1(C/C=N/[C@H]2OCC[C@@](F)(CCO)S2)OCC[C@H]1Br: 0.0
- CC(C)(C)[C@]1(C/C=N/[C@@H]2OCC[C@](F)(CCO)S2)OCC[C@@H]1Br: 4.4
- CC(C)(C)[C@]1(C/C=N/[C@@H]2OCC[C@@](F)(CCO)S2)OCC[C@@H]1Br: 5.4
- CC(C)(C)[C@]1(C/C=N/[C@H]2OCC[C@](F)(CCO)S2)OCC[C@@H]1Br: 6.8

C12H14N2O2 (±0.3 kcal/mol)

- O=[N+]([O-])c1ccc(C/N=C/C2CCC2)cc1: 0.0
- O=[N+]([O-])c1ccc(C/N=C\C2CCC2)cc1: 3.1

C12H15NO2 (±0.2 kcal/mol)

- CC(=O)C/C=C(\O)Cc1ccc(N)cc1: 0.0
- CC(=O)C/C=C(/O)Cc1ccc(N)cc1: 3.9

C10H18O4 (±0.6 kcal/mol)

- CC(=O)OC(CC(C)(C)C)OC(C)=O: 0.0
- CC(=O)OCC(=O)O[C@H](C)CC(C)C: 5.6
- COC(=O)C[C@H](C)OC(=O)CC(C)C: 6.1
- CC(=O)CCOC(=O)OCC(C)(C)C: 11.5
- COC(=O)[C@H]1CC[C@H](CO)[C@@H](CO)C1: 19.7
- O=C(O)[C@H]1CCCCC[C@@H](CCO)O1: 22.3

C6H10FNO (±0.19 kcal/mol)

- CC(=O)N[C@H]1CC[C@@H]1F: 0.0
- CC(=O)N[C@H]1CC[C@H]1F: 0.9